# Computed bond lengths and angles (isolated molecules, atoms numbered as in the SMILES, hydrogens last)

## CS(=O)(=O)/C=C(/O)COc1ccccc1

bond	length (Å)
C1-S2	1.767
S2=O3	1.432
S2=O4	1.439
S2-C5	1.730
C5=C6	1.343
C6-O7	1.341
C6-C8	1.514
C8-O9	1.418
O9-C10	1.371
C10:C11	1.390
C11:C12	1.395
C12:C13	1.386
C13:C14	1.394
C14:C15	1.385
C15:C10	1.393

angle	value (degrees)
C1-S2-O3	107.1
C1-S2-O4	107.4
C1-S2-C5	104.0
O3-S2-O4	119.9
O3-S2-C5	108.2
O4-S2-C5	109.1
S2-C5-C6	124.5
C5-C6-O7	118.2
C5-C6-C8	126.2
O7-C6-C8	115.5
C6-C8-O9	106.3
C8-O9-C10	117.0
O9-C10-C11	123.6
O9-C10-C15	115.7

## CS(=O)(=O)/C=C(\O)COc1ccccc1

bond	length (Å)
C1-S2	1.764
S2=O3	1.451
S2=O4	1.429
S2-C5	1.725
C5=C6	1.346
C6-O7	1.332
C6-C8	1.505
C8-O9	1.406
O9-C10	1.370
C10:C11	1.391
C11:C12	1.395
C12:C13	1.387
C13:C14	1.393
C14:C15	1.386
C15:C10	1.394

angle	value (degrees)
C1-S2-O3	107.2
C1-S2-O4	107.6
C1-S2-C5	104.2
O3-S2-O4	119.2
O3-S2-C5	107.3
O4-S2-C5	110.4
S2-C5-C6	122.9
C5-C6-O7	127.0
C5-C6-C8	121.8
O7-C6-C8	111.2
C6-C8-O9	113.4
C8-O9-C10	117.5
O9-C10-C11	124.5
O9-C10-C15	115.2

## CS(=O)(=O)/C=C(/O)Cc1ccccc1

bond	length (Å)
C1-S2	1.767
S2=O3	1.433
S2=O4	1.435
S2-C5	1.740
C5=C6	1.344
C6-O7	1.355
C6-C8	1.500
C8-C9	1.513
C9:C10	1.393
C10:C11	1.392
C11:C12	1.390
C12:C13	1.392
C13:C14	1.389
C14:C9	1.396

angle	value (degrees)
C1-S2-O3	107.6
C1-S2-O4	107.4
C1-S2-C5	104.1
O3-S2-O4	120.0
O3-S2-C5	106.4
O4-S2-C5	110.3
S2-C5-C6	125.8
C5-C6-O7	121.0
C5-C6-C8	127.9
O7-C6-C8	111.1
C6-C8-C9	111.7
C8-C9-C10	120.3
C8-C9-C14	120.6
C10-C9-C14	119.1

## CS(=O)(=O)C/C(O)=C/B(O)O

bond	length (Å)
C1-S2	1.763
S2=O3	1.433
S2=O4	1.433
S2-C5	1.790
C5-C6	1.494
C6-O7	1.351
C6=C8	1.347
C8-B9	1.539
B9-O10	1.363
B9-O11	1.378

angle	value (degrees)
C1-S2-O3	108.3
C1-S2-O4	108.5
C1-S2-C5	104.3
O3-S2-O4	120.0
O3-S2-C5	108.0
O4-S2-C5	106.7
S2-C5-C6	113.6
C5-C6-O7	110.8
C5-C6-C8	124.1
O7-C6-C8	125.1
C6-C8-B9	123.4
C8-B9-O10	125.2
C8-B9-O11	117.9
O10-B9-O11	116.8

## CS(=O)(=O)C/C(O)=C\B(O)O

bond	length (Å)
C1-S2	1.762
S2=O3	1.445
S2=O4	1.430
S2-C5	1.778
C5-C6	1.501
C6-O7	1.352
C6=C8	1.345
C8-B9	1.545
B9-O10	1.369
B9-O11	1.370

angle	value (degrees)
C1-S2-O3	108.3
C1-S2-O4	108.9
C1-S2-C5	103.9
O3-S2-O4	119.4
O3-S2-C5	106.7
O4-S2-C5	108.6
S2-C5-C6	113.0
C5-C6-O7	115.6
C5-C6-C8	124.4
O7-C6-C8	119.9
C6-C8-B9	127.8
C8-B9-O10	121.8
C8-B9-O11	122.0
O10-B9-O11	116.2

## CS(=O)(=O)C/C(O)=C/Br

bond	length (Å)
C1-S2	1.763
S2=O3	1.432
S2=O4	1.433
S2-C5	1.794
C5-C6	1.488
C6-O7	1.356
C6=C8	1.334
C8-Br9	1.879

angle	value (degrees)
C1-S2-O3	108.4
C1-S2-O4	108.4
C1-S2-C5	104.8
O3-S2-O4	120.3
O3-S2-C5	107.7
O4-S2-C5	106.1
S2-C5-C6	114.4
C5-C6-O7	112.7
C5-C6-C8	122.5
O7-C6-C8	124.8
C6-C8-Br9	120.5